## Bond lengths and angles (calculated, isolated molecules, atoms numbered as in the SMILES, hydrogens last)

### N#C[C@H](Oc1cn[nH]c1)[C@H]1CNC[C@@H](OC(F)(F)F)C1

bond	length (Å)
N1#C2	1.156
C2-C3	1.477
C3-O4	1.414
O4-C5	1.363
C5:C6	1.406
C6:N7	1.329
N7:N8	1.337
N8:C9	1.358
C3-C10	1.529
C10-C11	1.527
C11-N12	1.455
N12-C13	1.452
C13-C14	1.518
C14-O15	1.451
O15-C16	1.334
C16-F17	1.338
C16-F18	1.320
C16-F19	1.342
C14-C20	1.519
C9:C5	1.378
C20-C10	1.531

angle	value (degrees)
N1-C2-C3	179.0
C2-C3-O4	110.3
C2-C3-C10	111.4
O4-C3-C10	106.9
C3-O4-C5	114.7
O4-C5-C6	124.0
O4-C5-C9	130.2
C6-C5-C9	105.8
C5-C6-N7	110.8
C6-N7-N8	104.8
N7-N8-C9	113.7
N8-C9-C5	104.9
C3-C10-C11	109.3
C3-C10-C20	113.6

### N#C[C@H](Oc1cn[nH]c1)[C@@H]1CNC[C@H](OC(F)(F)F)C1

bond	length (Å)
N1#C2	1.156
C2-C3	1.480
C3-O4	1.408
O4-C5	1.365
C5:C6	1.406
C6:N7	1.328
N7:N8	1.337
N8:C9	1.358
C3-C10	1.525
C10-C11	1.532
C11-N12	1.454
N12-C13	1.453
C13-C14	1.520
C14-O15	1.447
O15-C16	1.335
C16-F17	1.341
C16-F18	1.320
C16-F19	1.341
C14-C20	1.516
C9:C5	1.379
C20-C10	1.527

angle	value (degrees)
N1-C2-C3	178.8
C2-C3-O4	110.9
C2-C3-C10	110.8
O4-C3-C10	108.2
C3-O4-C5	115.5
O4-C5-C6	123.6
O4-C5-C9	130.5
C6-C5-C9	105.9
C5-C6-N7	110.8
C6-N7-N8	104.8
N7-N8-C9	113.7
N8-C9-C5	104.9
C3-C10-C11	111.4
C3-C10-C20	109.9

### CO[C@H]1C[C@H]1C1CC1

bond	length (Å)
C1-O2	1.415
O2-C3	1.391
C3-C4	1.489
C4-C5	1.514
C5-C6	1.488
C6-C7	1.503
C7-C8	1.506
C5-C3	1.507
C8-C6	1.502

angle	value (degrees)
C1-O2-C3	111.2
O2-C3-C4	116.1
O2-C3-C5	118.9
C4-C3-C5	60.7
C3-C4-C5	60.2
C4-C5-C6	119.2
C4-C5-C3	59.1
C6-C5-C3	120.0
C5-C6-C7	119.4
C5-C6-C8	119.3
C7-C6-C8	60.2
C6-C7-C8	59.9
C7-C8-C6	60.0

### CO[C@H]1C[C@@H]1C1CC1

bond	length (Å)
C1-O2	1.413
O2-C3	1.391
C3-C4	1.487
C4-C5	1.513
C5-C6	1.491
C6-C7	1.502
C7-C8	1.503
C5-C3	1.501
C8-C6	1.503

angle	value (degrees)
C1-O2-C3	111.1
O2-C3-C4	116.4
O2-C3-C5	119.1
C4-C3-C5	60.9
C3-C4-C5	60.0
C4-C5-C6	122.1
C4-C5-C3	59.1
C6-C5-C3	121.6
C5-C6-C7	121.6
C5-C6-C8	120.2
C7-C6-C8	60.0
C6-C7-C8	60.0
C7-C8-C6	60.0

### C=C[C@H](N/C=C\C1CC1)[N+](=O)[O-]

bond	length (Å)
C1=C2	1.329
C2-C3	1.500
C3-N4	1.403
N4-C5	1.400
C5=C6	1.336
C6-C7	1.485
C7-C8	1.501
C8-C9	1.502
C3-N10	1.558
N10=O11	1.216
N10-O12	1.220
C9-C7	1.512

angle	value (degrees)
C1-C2-C3	123.5
C2-C3-N4	114.5
C2-C3-N10	105.1
N4-C3-N10	111.9
C3-N4-C5	117.9
N4-C5-C6	124.4
C5-C6-C7	123.4
C6-C7-C8	119.4
C6-C7-C9	119.9
C8-C7-C9	59.8
C7-C8-C9	60.4
C8-C9-C7	59.8
C3-N10-O11	117.6
C3-N10-O12	116.2

### CC[C@H](N)Cc1nnc(O[C@@](C#N)(COC)NC(C)=O)cc1Br

bond	length (Å)
C1-C2	1.522
C2-C3	1.524
C3-N4	1.457
C3-C5	1.543
C5-C6	1.494
C6:N7	1.327
N7:N8	1.341
N8:C9	1.314
C9-O10	1.350
O10-C11	1.438
C11-C12	1.482
C12#N13	1.156
C11-C14	1.553
C14-O15	1.392
O15-C16	1.417
C11-N17	1.426
N17-C18	1.384
C18-C19	1.507
C18=O20	1.210
C9:C21	1.402
C21:C22	1.365
C22-Br23	1.881
C22:C6	1.415

angle	value (degrees)
C1-C2-C3	114.3
C2-C3-N4	108.6
C2-C3-C5	111.0
N4-C3-C5	113.6
C3-C5-C6	112.1
C5-C6-N7	116.5
C5-C6-C22	123.2
N7-C6-C22	120.3
C6-N7-N8	121.1
N7-N8-C9	119.4
N8-C9-O10	119.9
N8-C9-C21	124.0
O10-C9-C21	116.1
C9-O10-C11	118.6